Computed conformers (isolated molecules, atoms numbered as in the SMILES, hydrogens last, from a machine-learned potential, ±0.004 eV)

COC(=O)CN(C)C(=O)C[S@](C)=O

conformer	shape	energy above the lowest (eV)
1	C1-O2-C3-O4 -1°; O2-C3-C5-N6 -176°; C3-C5-N6-C7 -87°; C5-N6-C8-O9 3°; N6-C8-C10-S11 85°	0.000
2	C1-O2-C3-O4 -2°; O2-C3-C5-N6 162°; C3-C5-N6-C7 -83°; C5-N6-C8-O9 -175°; N6-C8-C10-S11 82°	0.001
3	C1-O2-C3-O4 1°; O2-C3-C5-N6 175°; C3-C5-N6-C7 82°; C5-N6-C8-O9 -10°; N6-C8-C10-S11 81°	0.010
4	C1-O2-C3-O4 0°; O2-C3-C5-N6 -13°; C3-C5-N6-C7 -79°; C5-N6-C8-O9 2°; N6-C8-C10-S11 86°	0.054
5	C1-O2-C3-O4 -1°; O2-C3-C5-N6 -175°; C3-C5-N6-C7 -80°; C5-N6-C8-O9 11°; N6-C8-C10-S11 -76°	0.073

COC(=O)CN(C)C(=O)C[N+](=O)[O-]

conformer	shape	energy above the lowest (eV)
1	C1-O2-C3-O4 1°; O2-C3-C5-N6 176°; C3-C5-N6-C7 77°; C5-N6-C8-O9 -10°; N6-C8-C10-N11 174°	0.000
2	C1-O2-C3-O4 -1°; O2-C3-C5-N6 -175°; C3-C5-N6-C7 -83°; C5-N6-C8-O9 8°; N6-C8-C10-N11 -82°	0.011
3	C1-O2-C3-O4 2°; O2-C3-C5-N6 -161°; C3-C5-N6-C7 85°; C5-N6-C8-O9 170°; N6-C8-C10-N11 -84°	0.021
4	C1-O2-C3-O4 6°; O2-C3-C5-N6 -18°; C3-C5-N6-C7 -75°; C5-N6-C8-O9 -167°; N6-C8-C10-N11 -79°	0.030

COC(=O)CN(C)C(=O)Cc1ccc(OC)cc1

conformer	shape	energy above the lowest (eV)
1	C1-O2-C3-O4 -3°; O2-C3-C5-N6 -176°; C3-C5-N6-C7 -75°; C5-N6-C8-O9 -169°; N6-C8-C10-C11 -76°	0.000
2	C1-O2-C3-O4 -1°; O2-C3-C5-N6 -170°; C3-C5-N6-C7 -86°; C5-N6-C8-O9 4°; N6-C8-C10-C11 76°	0.015
3	C1-O2-C3-O4 -2°; O2-C3-C5-N6 -175°; C3-C5-N6-C7 -74°; C5-N6-C8-O9 -167°; N6-C8-C10-C11 -77°	0.020
4	C1-O2-C3-O4 -1°; O2-C3-C5-N6 -174°; C3-C5-N6-C7 -82°; C5-N6-C8-O9 6°; N6-C8-C10-C11 74°	0.025
5	C1-O2-C3-O4 -1°; O2-C3-C5-N6 -174°; C3-C5-N6-C7 -80°; C5-N6-C8-O9 9°; N6-C8-C10-C11 -71°	0.035